# Electron affinities of radicals, computed (isolated molecules, 298.15 K, ±2 kJ/mol)

| radical | anion | electron affinity (kJ/mol) |
| --- | --- | --- |
| [O]OCCC1CC1 | [O-]OCCC1CC1 | 131 |
| [O]OCCCCl | [O-]OCCCCl | 154 |
| [O]OCCc1cccs1 | [O-]OCCc1cccs1 | 155 |
| [O]OCCBr | [O-]OCCBr | 165 |
| [O]OCCC(F)(F)F | [O-]OCCC(F)(F)F | 167 |
| [O]OCCOc1ccccc1 | [O-]OCCOc1ccccc1 | 177 |
| [O]OCCc1ccc(C(F)(F)F)cc1 | [O-]OCCc1ccc(C(F)(F)F)cc1 | 181 |
| C#CC(C)OS([CH2])(=O)=O | C#CC(C)OS([CH2-])(=O)=O | 251 |
| [C]#CC(C)OS(C)(=O)=O | [C-]#CC(C)OS(C)(=O)=O | 376 |